## Computed conformers of C[C@@]1(C(F)(F)F)CC[C@@H](N)[C@H]2CN[C@@H](N)[C@H]21 (gas phase, atoms numbered as in the SMILES, hydrogens last, from a machine-learned potential, ±0.004 eV)

conformer,shape,ΔE (eV)
1,C1-C2-C3-F4 64°; C8-C9-N10-H25 -70°; N13-C14-N15-H32 51°; C1 on C2 equatorial; C3 on C2 axial; N10 on C9 axial; C12 on C11 equatorial; C14 on C16 axial; hydrogen bond N15-H···N10 2.08 Å,0.000
2,C1-C2-C3-F4 -175°; C8-C9-N10-H25 162°; N13-C14-N15-H32 69°; C1 on C2 equatorial; C3 on C2 axial; N10 on C9 axial; C12 on C11 equatorial; C14 on C16 axial; hydrogen bond N10-H···N13 2.24 Å; hydrogen bond N15-H···N10 2.21 Å,0.132
3,C1-C2-C3-F4 -60°; C8-C9-N10-H25 -176°; N13-C14-N15-H32 -179°; C1 on C2 axial; C3 on C2 equatorial; N10 on C9 equatorial; C12 on C11 axial; C14 on C16 equatorial,0.204
4,C1-C2-C3-F4 -57°; C8-C9-N10-H25 -177°; N13-C14-N15-H32 -62°,0.274